# Computed conformers (isolated molecules, atoms numbered as in the SMILES, hydrogens last, from a machine-learned potential, ±0.1 kcal/mol)

## C=C(C)C[C@](N)(C#N)N(C)C

| conformer | shape | ΔE (kcal/mol) |
| --- | --- | --- |
| 1 | C1-C2-C4-C5 -91°; C2-C4-C5-N6 61°; C4-C5-N6-H19 -55°; C4-C5-N9-C10 68° | 0.00 |
| 2 | C1-C2-C4-C5 -108°; C2-C4-C5-N6 46°; C4-C5-N6-H19 63°; C4-C5-N9-C10 177° | 0.14 |
| 3 | C1-C2-C4-C5 -91°; C2-C4-C5-N6 64°; C4-C5-N6-H19 -48°; C4-C5-N9-C10 -55° | 0.54 |
| 4 | C1-C2-C4-C5 -21°; C2-C4-C5-N6 -64°; C4-C5-N6-H19 -173°; C4-C5-N9-C10 174° | 1.27 |
| 5 | C1-C2-C4-C5 -130°; C2-C4-C5-N6 -79°; C4-C5-N6-H19 -163°; C4-C5-N9-C10 180° | 1.38 |

## C=C[C@H](F)C[C@H](C=C)C1CCC1

| conformer | shape | ΔE (kcal/mol) |
| --- | --- | --- |
| 1 | C1-C2-C3-F4 8°; C2-C3-C5-C6 -61°; C3-C5-C6-C7 -60°; C5-C6-C7-C8 122°; C5-C6-C9-C10 -73° | 0.00 |
| 2 | C1-C2-C3-F4 8°; C2-C3-C5-C6 -62°; C3-C5-C6-C7 -57°; C5-C6-C7-C8 126°; C5-C6-C9-C10 68° | 0.09 |
| 3 | C1-C2-C3-F4 -123°; C2-C3-C5-C6 -67°; C3-C5-C6-C7 -64°; C5-C6-C7-C8 122°; C5-C6-C9-C10 52° | 0.27 |
| 4 | C1-C2-C3-F4 3°; C2-C3-C5-C6 178°; C3-C5-C6-C7 -178°; C5-C6-C7-C8 119°; C5-C6-C9-C10 60° | 0.28 |
| 5 | C1-C2-C3-F4 -123°; C2-C3-C5-C6 -168°; C3-C5-C6-C7 -61°; C5-C6-C7-C8 130°; C5-C6-C9-C10 -170° | 0.34 |

## C=C[C@H](F)C[C@@H](C=C)C1CCC1

| conformer | shape | ΔE (kcal/mol) |
| --- | --- | --- |
| 1 | C1-C2-C3-F4 3°; C2-C3-C5-C6 -177°; C3-C5-C6-C7 68°; C5-C6-C7-C8 -116°; C5-C6-C9-C10 73° | 0.00 |
| 2 | C1-C2-C3-F4 -123°; C2-C3-C5-C6 180°; C3-C5-C6-C7 65°; C5-C6-C7-C8 -118°; C5-C6-C9-C10 -66° | 0.35 |
| 3 | C1-C2-C3-F4 3°; C2-C3-C5-C6 -176°; C3-C5-C6-C7 69°; C5-C6-C7-C8 -115°; C5-C6-C9-C10 -51° | 0.95 |
| 4 | C1-C2-C3-F4 -129°; C2-C3-C5-C6 47°; C3-C5-C6-C7 58°; C5-C6-C7-C8 -132°; C5-C6-C9-C10 170° | 1.12 |
| 5 | C1-C2-C3-F4 -113°; C2-C3-C5-C6 -75°; C3-C5-C6-C7 73°; C5-C6-C7-C8 -133°; C5-C6-C9-C10 171° | 1.58 |

## FCc1cnn[nH]1

| conformer | shape | ΔE (kcal/mol) |
| --- | --- | --- |
| 1 | F1-C2-C3-C4 180° | 0.00 |
| 2 | F1-C2-C3-C4 1° | 1.72 |

## CC(=O)Nc1cccc2c1NC[C@H]2Cc1ccc(C#N)cc1

| conformer | shape | ΔE (kcal/mol) |
| --- | --- | --- |
| 1 | C1-C2-N4-C5 179°; C2-N4-C5-C6 -139°; C12-C13-C14-C15 54°; C13-C14-C15-C16 -97°; hydrogen bond N11-H···O3 1.94 Å | 0.00 |
| 2 | C1-C2-N4-C5 178°; C2-N4-C5-C6 -138°; C12-C13-C14-C15 176°; C13-C14-C15-C16 76°; hydrogen bond N11-H···O3 1.94 Å | 0.10 |
| 3 | C1-C2-N4-C5 -178°; C2-N4-C5-C6 138°; C12-C13-C14-C15 -62°; C13-C14-C15-C16 -76°; hydrogen bond N11-H···O3 1.95 Å | 1.09 |
| 4 | C1-C2-N4-C5 -177°; C2-N4-C5-C6 138°; C12-C13-C14-C15 -173°; C13-C14-C15-C16 -117°; hydrogen bond N11-H···O3 1.94 Å | 1.49 |
| 5 | C1-C2-N4-C5 179°; C2-N4-C5-C6 13°; C12-C13-C14-C15 51°; C13-C14-C15-C16 -98° | 1.87 |

## CC#CCCOS(C)(=O)=O

| conformer | shape | ΔE (kcal/mol) |
| --- | --- | --- |
| 1 | C3-C4-C5-O6 180°; C4-C5-O6-S7 180°; C5-O6-S7-C8 -180° | 0.00 |
| 2 | C3-C4-C5-O6 175°; C4-C5-O6-S7 93°; C5-O6-S7-C8 179° | 0.12 |
| 3 | C3-C4-C5-O6 -65°; C4-C5-O6-S7 -179°; C5-O6-S7-C8 -179° | 0.46 |
| 4 | C3-C4-C5-O6 -62°; C4-C5-O6-S7 -97°; C5-O6-S7-C8 171° | 0.60 |
| 5 | C3-C4-C5-O6 -62°; C4-C5-O6-S7 107°; C5-O6-S7-C8 124° | 1.14 |